Computed conformers of C=COC(=O)CC#N (gas phase, atoms numbered as in the SMILES, hydrogens last, machine-learned potential, ±0.4 kJ/mol):

| conformer | shape | energy above the lowest (kJ/mol) |
| --- | --- | --- |
| 1 | C1-C2-O3-C4 -180°; C2-O3-C4-O5 0°; O3-C4-C6-C7 -180° | 0.00 |
| 2 | C1-C2-O3-C4 -179°; C2-O3-C4-O5 -1°; O3-C4-C6-C7 -32° | 0.15 |
| 3 | C1-C2-O3-C4 -3°; C2-O3-C4-O5 0°; O3-C4-C6-C7 179° | 11.87 |
| 4 | C1-C2-O3-C4 -5°; C2-O3-C4-O5 -1°; O3-C4-C6-C7 -39° | 11.96 |
| 5 | C1-C2-O3-C4 135°; C2-O3-C4-O5 175°; O3-C4-C6-C7 -172° | 32.49 |

13
C=COC(=O)CC#N conformer 1, 0.00 kJ/mol
C -0.682 -0.162 -2.814
C -0.037 0.305 -1.756
O -0.310 -0.231 -0.505
C 0.375 0.283 0.541
O 1.192 1.153 0.476
C -0.071 -0.430 1.800
C 0.612 0.061 2.990
N 1.136 0.428 3.951
H -0.468 0.256 -3.784
H -1.415 -0.949 -2.728
H 0.706 1.086 -1.760
H -1.148 -0.302 1.910
H 0.110 -1.497 1.680

13
C=COC(=O)CC#N conformer 2, 0.15 kJ/mol
C 1.270 2.117 1.046
C 0.148 1.549 0.631
O 0.181 0.227 0.209
C -0.973 -0.308 -0.226
O -2.029 0.255 -0.272
C -0.790 -1.762 -0.611
C 0.528 -2.083 -1.150
N 1.561 -2.353 -1.591
H 2.203 1.575 1.059
H 1.248 3.143 1.374
H -0.822 2.017 0.581
H -0.963 -2.362 0.283
H -1.562 -2.014 -1.334

13
C=COC(=O)CC#N conformer 3, 11.87 kJ/mol
C 1.802 1.703 0.668
C 0.558 1.518 1.092
O -0.370 0.561 0.706
C -0.124 -0.340 -0.269
O 0.876 -0.439 -0.913
C -1.356 -1.215 -0.404
C -1.213 -2.227 -1.444
N -1.134 -3.042 -2.258
H 2.343 2.520 1.121
H 2.280 1.100 -0.080
H 0.100 2.138 1.846
H -2.214 -0.581 -0.619
H -1.548 -1.696 0.555

13
C=COC(=O)CC#N conformer 4, 11.96 kJ/mol
C 2.494 0.104 -0.410
C 1.361 0.336 -1.062
O 0.052 0.160 -0.634
C -0.260 -0.383 0.552
O 0.504 -0.793 1.377
C -1.769 -0.476 0.704
C -2.494 0.675 0.176
N -3.082 1.586 -0.222
H 3.406 0.326 -0.942
H 2.544 -0.279 0.592
H 1.332 0.724 -2.067
H -1.989 -0.605 1.759
H -2.099 -1.373 0.178